Calculated conformers (gas phase, atoms numbered as in the SMILES, hydrogens last, ±0.1 kcal/mol)

CN(C)C/C=C/C(=O)CS(C)(=O)=O:

conformer: shape | relative energy (kcal/mol)
- 1: C1-N2-C4-C5 76°; N2-C4-C5-C6 11°; C5-C6-C7-O8 2°; C6-C7-C9-S10 -86°; C7-C9-S10-C11 -67° | 0.00
- 2: C1-N2-C4-C5 77°; N2-C4-C5-C6 14°; C5-C6-C7-O8 -169°; C6-C7-C9-S10 -92°; C7-C9-S10-C11 -62° | 0.19
- 3: C1-N2-C4-C5 67°; N2-C4-C5-C6 -132°; C5-C6-C7-O8 7°; C6-C7-C9-S10 -85°; C7-C9-S10-C11 -66° | 0.74
- 4: C1-N2-C4-C5 -77°; N2-C4-C5-C6 -15°; C5-C6-C7-O8 3°; C6-C7-C9-S10 -92°; C7-C9-S10-C11 -66° | 0.94

CN(C)C/C=C\C(=O)CS(C)(=O)=O:

- 1: C1-N2-C4-C5 168°; N2-C4-C5-C6 159°; C5-C6-C7-O8 17°; C6-C7-C9-S10 -87°; C7-C9-S10-C11 -65° | 0.00
- 2: C1-N2-C4-C5 167°; N2-C4-C5-C6 171°; C5-C6-C7-O8 4°; C6-C7-C9-S10 89°; C7-C9-S10-C11 65° | 0.26
- 3: C1-N2-C4-C5 -169°; N2-C4-C5-C6 -143°; C5-C6-C7-O8 -28°; C6-C7-C9-S10 -96°; C7-C9-S10-C11 -71° | 0.41
- 4: C1-N2-C4-C5 -168°; N2-C4-C5-C6 -120°; C5-C6-C7-O8 23°; C6-C7-C9-S10 -88°; C7-C9-S10-C11 -65° | 1.04
- 5: C1-N2-C4-C5 -71°; N2-C4-C5-C6 122°; C5-C6-C7-O8 -15°; C6-C7-C9-S10 88°; C7-C9-S10-C11 66° | 1.05

NC[C@H]1CSC[C@H](Cl)C[C@]1(O)Cl:

- 1: H13-N1-C2-C3 -164°; N1-C2-C3-C4 -64°; C9-C10-O11-H25 163°; hydrogen bond O11-H···N1 1.81 Å | 0.00
- 2: H13-N1-C2-C3 72°; N1-C2-C3-C4 -61°; C9-C10-O11-H25 155°; hydrogen bond O11-H···N1 1.81 Å | 3.61
- 3: H13-N1-C2-C3 -176°; N1-C2-C3-C4 -164°; C9-C10-O11-H25 -178°; hydrogen bond O11-H···N1 1.86 Å | 3.80
- 4: H13-N1-C2-C3 -169°; N1-C2-C3-C4 69°; C9-C10-O11-H25 -52° | 4.23
- 5: H13-N1-C2-C3 -169°; N1-C2-C3-C4 66°; C9-C10-O11-H25 82° | 4.38

NC[C@H]1CSC[C@H](Cl)C[C@@]1(O)Cl:

- 1: H13-N1-C2-C3 -81°; N1-C2-C3-C4 174°; C9-C10-O11-H25 -167°; hydrogen bond O11-H···N1 1.81 Å | 0.00
- 2: H13-N1-C2-C3 102°; N1-C2-C3-C4 -179°; C9-C10-O11-H25 -169°; hydrogen bond O11-H···N1 1.93 Å | 1.50
- 3: H13-N1-C2-C3 -70°; N1-C2-C3-C4 165°; C9-C10-O11-H25 -145°; hydrogen bond O11-H···N1 1.75 Å | 3.88
- 4: H13-N1-C2-C3 -168°; N1-C2-C3-C4 69°; C9-C10-O11-H25 54° | 4.47